# Molecules in contact, calculated (gas phase, best geometry found, against the relaxed molecules far apart, ±0.1 kcal/mol)

| pair | energy gained on contact (kcal/mol) |
| --- | --- |
| BrCCBr with CC (ethane) | 2.4 |
| CBr (bromomethane) with O=CC=O (glyoxal) | 4.1 |
| COCCCO with N (ammonia) | 4.3 |
| C=C=CCN with CC=O (acetaldehyde) | 4.6 |
| C[C@@H](O)P(C)C with CC#N (acetonitrile) | 7.0 |
| N[C@@](O)([SiH3])CO with N#Cc1ccccc1 (benzonitrile) | 7.0 |
| CC#CCS with CNC(C)=O (N-methylacetamide) | 7.4 |
| CCO (ethanol) with OO (hydrogen peroxide) | 8.1 |
| Sc1ccno1 with OC=O | 8.8 |
| Oc1ccccc1 (phenol) with Oc1ccccn1 (2-hydroxypyridine) | 11.4 |
| N/C=C/CO with O=c1cccc[nH]1 (2-pyridone) | 11.5 |
| O[C@@H](Cl)C1CC1 with CC(N)=O (acetamide) | 12.7 |

16
BrCCBr and CC, energy gained on contact 2.4 kcal/mol
Br 1.542 1.910 1.029
C 0.629 1.613 -0.665
C 1.481 0.720 -1.523
Br 0.541 0.395 -3.196
H 0.480 2.589 -1.113
H -0.325 1.157 -0.426
H 1.642 -0.250 -1.066
H 2.429 1.180 -1.780
C -1.586 -0.830 1.519
C -0.520 -1.498 0.662
H -1.606 0.249 1.364
H -2.577 -1.216 1.287
H -1.400 -1.001 2.578
H -0.499 -2.574 0.829
H 0.470 -1.109 0.902
H -0.701 -1.335 -0.401

11
CBr and O=CC=O, energy gained on contact 4.1 kcal/mol
C -1.048 0.568 -1.821
Br 0.428 -0.685 -1.726
H -1.920 0.014 -2.144
H -0.777 1.331 -2.539
H -1.184 0.984 -0.830
O -0.288 1.003 1.370
C 0.744 0.377 1.381
C 0.756 -1.119 1.616
O 1.789 -1.711 1.803
H 1.734 0.840 1.257
H -0.233 -1.601 1.634

20
COCCCO and N, energy gained on contact 4.3 kcal/mol
C -2.593 0.252 1.492
O -1.326 0.135 0.884
C -1.330 0.639 -0.443
C 0.050 0.477 -1.042
C 0.524 -0.966 -1.065
O 0.851 -1.455 0.229
H -3.352 -0.292 0.924
H -2.518 -0.171 2.489
H -2.892 1.301 1.566
H -1.629 1.693 -0.431
H -2.070 0.085 -1.034
H 0.017 0.856 -2.066
H 0.776 1.079 -0.495
H -0.239 -1.602 -1.528
H 1.433 -1.044 -1.658
H 0.128 -1.188 0.808
N 3.462 0.209 0.121
H 4.276 -0.354 -0.088
H 3.704 0.774 0.924
H 2.728 -0.427 0.415